## Isomers (calculated, isolated molecules, 298.15 K)

### C11H9F3N2 (±0.03 eV)

isomer	relative enthalpy (eV)
N#CCC/N=C/c1ccc(C(F)(F)F)cc1	0.000
FC(F)(F)c1ccc(N2C=CNC=C2)cc1	0.647
N#CC[C@H]1N[C@@H]1c1ccc(C(F)(F)F)cc1	0.562

### C7H7NO3 (±0.009 eV)

isomer	relative enthalpy (eV)
N#CC/C=C\C(=O)CC(=O)O	0.063
N#CC/C=C/C(=O)CC(=O)O	0.000

### C7H10O3 (±0.009 eV)

isomer	relative enthalpy (eV)
O=C(O)[C@H]1CC[C@H]1[C@@H]1CO1	0.092
O=C(O)[C@H]1CC[C@@H]1[C@H]1CO1	0.000
O=C(O)[C@H]1CC[C@@H]1[C@@H]1CO1	0.006
O=C(O)[C@H]1CC[C@H]1[C@H]1CO1	0.065

### C7H7F3N2 (±0.02 eV)

isomer	relative enthalpy (eV)
FC(F)(F)NNc1ccccc1	0.078
NNc1c(F)cccc1C(F)F	0.754
NCc1nccc(C(F)F)c1F	0.000

### C3H5F3N2O (±0.018 eV)

isomer	relative enthalpy (eV)
N=C(N)COC(F)(F)F	0.763
NC/N=C\OC(F)(F)F	1.291
CN(CC(F)(F)F)N=O	2.868
C/N=N/COC(F)(F)F	2.249
CNC(=O)NC(F)(F)F	0.000
NC/C(=N\O)C(F)(F)F	2.516

### C11H16O3 (±0.03 eV)

isomer	relative enthalpy (eV)
C#CCC[C@H](C)OC(=O)CCC(C)=O	0.389
C=C[C@H](OC/C=C/C(=C)C)C(=O)OC	1.185
CC(=O)C/C(O)=C/C(=O)CC1CCC1	0.000